**Isomers of C8H8N8O (calculated, gas phase, 298.15 K, ±0.03 eV)**

| isomer | enthalpy above the lowest of these (eV) |
| --- | --- |
| C[C@H](Nc1nc2ncncc2[nH]1)c1nnon1 | 0.000 |
| Cc1nncnc1C(=O)c1cnnnc1NN | 1.619 |